Conformers of CC(=O)OC(CC(=O)O)CC(=O)O, calculated (gas phase, atoms numbered as in the SMILES, hydrogens last, ±0.1 kcal/mol)

conformer  shape                                                                                         ΔE (kcal/mol)
1          C1-C2-O4-C5 -175°; C2-O4-C5-C6 -84°; O4-C5-C6-C7 174°; C5-C6-C7-O8 1°; C6-C7-O9-H20 180°      0.00
2          C1-C2-O4-C5 -178°; C2-O4-C5-C6 156°; O4-C5-C6-C7 -67°; C5-C6-C7-O8 -17°; C6-C7-O9-H20 178°    0.70
3          C1-C2-O4-C5 -179°; C2-O4-C5-C6 -156°; O4-C5-C6-C7 173°; C5-C6-C7-O8 0°; C6-C7-O9-H20 180°     0.85
4          C1-C2-O4-C5 -176°; C2-O4-C5-C6 -84°; O4-C5-C6-C7 -177°; C5-C6-C7-O8 134°; C6-C7-O9-H20 -178°  1.28
5          C1-C2-O4-C5 -179°; C2-O4-C5-C6 159°; O4-C5-C6-C7 176°; C5-C6-C7-O8 -85°; C6-C7-O9-H20 -175°   1.73